Computed vibrations (gas phase, harmonic)

**O=C(/C=C(\O)S)Cc1ccco1, C8H8O3S**

Frequencies (harmonic, cm-1): 20, 50, 55, 126, 149, 177, 227, 277, 310, 328, 417, 448, 552, 581, 611, 666, 676, 750, 776, 784, 823, 852, 880, 899, 914, 930, 957, 974, 999, 1031, 1104, 1150, 1173, 1191, 1240, 1243, 1289, 1328, 1367, 1425, 1444, 1470, 1550, 1629, 1646, 1656, 2718, 2879, 3061, 3112, 3232, 3257, 3269, 3294
Zero-point energy: 3.965 eV
Entropy at 298.15 K (vibrations below 60 cm^-1 counted as 60): 447.4 J/(mol K)
Rotational constants (GHz): 1.344, 0.464, 0.375

**COCCOC(=N)CO, C5H11NO3**

Frequencies (harmonic, cm-1): 41, 62, 83, 108, 160, 184, 233, 284, 295, 312, 323, 455, 533, 557, 697, 866, 897, 906, 947, 999, 1067, 1074, 1121, 1134, 1139, 1183, 1192, 1213, 1236, 1271, 1309, 1341, 1391, 1399, 1438, 1464, 1484, 1495, 1501, 1504, 1507, 1522, 1723, 2982, 2994, 3022, 3048, 3054, 3067, 3115, 3120, 3143, 3504, 3850
Zero-point energy: 4.621 eV
Entropy at 298.15 K (vibrations below 60 cm^-1 counted as 60): 427.3 J/(mol K)
Rotational constants (GHz): 4.266, 0.629, 0.576

**C=C(C)/C=C(/C=O)C1CC1, C9H12O**

Frequencies (harmonic, cm-1): 51, 77, 109, 163, 186, 211, 226, 256, 318, 359, 381, 486, 522, 588, 673, 738, 760, 815, 846, 878, 892, 921, 934, 951, 1006, 1016, 1030, 1057, 1071, 1092, 1094, 1152, 1210, 1224, 1254, 1299, 1368, 1414, 1421, 1448, 1465, 1468, 1489, 1502, 1507, 1661, 1682, 1742, 2920, 3033, 3096, 3117, 3133, 3148, 3153, 3161, 3193, 3241, 3249, 3266
Zero-point energy: 5.066 eV
Entropy at 298.15 K (vibrations below 60 cm^-1 counted as 60): 421.3 J/(mol K)
Rotational constants (GHz): 2.238, 0.836, 0.677

**C=C(C)/C=C(\C=O)C1CC1, C9H12O**

Frequencies (harmonic, cm-1): 45, 62, 93, 123, 175, 184, 206, 262, 301, 388, 415, 501, 518, 557, 662, 698, 770, 806, 835, 878, 905, 927, 937, 956, 1005, 1021, 1029, 1051, 1070, 1082, 1115, 1131, 1197, 1202, 1241, 1292, 1354, 1414, 1421, 1436, 1448, 1473, 1488, 1502, 1516, 1670, 1680, 1730, 2994, 3033, 3096, 3133, 3136, 3147, 3149, 3155, 3178, 3235, 3239, 3249
Zero-point energy: 5.053 eV
Entropy at 298.15 K (vibrations below 60 cm^-1 counted as 60): 428.8 J/(mol K)
Rotational constants (GHz): 1.928, 0.880, 0.687

**COC(C)C, C4H10O**

Frequencies (harmonic, cm-1): 69, 197, 218, 258, 305, 365, 452, 502, 816, 930, 936, 953, 1126, 1149, 1170, 1184, 1213, 1246, 1374, 1382, 1410, 1421, 1478, 1488, 1493, 1498, 1508, 1520, 1521, 2976, 2998, 3041, 3046, 3060, 3118, 3125, 3127, 3136, 3136
Zero-point energy: 3.716 eV
Entropy at 298.15 K (vibrations below 60 cm^-1 counted as 60): 332.6 J/(mol K)
Rotational constants (GHz): 7.704, 3.838, 2.855

**CSc1cc(C)ccc1NC(C)=O, C10H13NOS**

Frequencies (harmonic, cm-1): 24, 30, 39, 64, 75, 109, 146, 167, 174, 226, 245, 294, 328, 365, 412, 465, 471, 506, 565, 593, 641, 688, 696, 722, 739, 824, 852, 898, 908, 976, 980, 989, 995, 1019, 1024, 1058, 1065, 1085, 1163, 1237, 1255, 1268, 1299, 1333, 1354, 1406, 1418, 1427, 1473, 1478, 1489, 1492, 1496, 1500, 1508, 1565, 1624, 1652, 1755, 3038, 3047, 3056, 3105, 3127, 3137, 3141, 3149, 3153, 3176, 3179, 3251, 3558
Zero-point energy: 5.751 eV
Entropy at 298.15 K (vibrations below 60 cm^-1 counted as 60): 506.7 J/(mol K)
Rotational constants (GHz): 0.923, 0.527, 0.355